Enthalpies of isomers, calculated (isolated molecules, 298.15 K)

C9H14O3 (±0.2 kcal/mol):

isomer: relative enthalpy (kcal/mol)
C=CC[C@@H](O)/C=C/C(=O)CCO: 0.3
C=CC[C@@H](O)/C=C\C(=O)CCO: 0.0

C13H13F3O (±0.3 kcal/mol):

Cc1ccc([C@@H]2C[C@H]2/C=C\OC(F)(F)F)cc1: 1.4
Cc1ccc([C@@H]2C[C@@H]2/C=C/OC(F)(F)F)cc1: 0.8
Cc1ccc([C@@H]2C[C@H]2/C=C/OC(F)(F)F)cc1: 0.8
Cc1ccc([C@@H]2C[C@@H]2/C=C\OC(F)(F)F)cc1: 0.0

C15H14N2 (±0.3 kcal/mol):

Cc1ccc(/N=C\C=C/c2ccncc2)cc1: 5.5
Cc1ccc(/N=C/C=C\c2ccncc2)cc1: 2.9
Cc1ccc(/N=C\C=C\c2ccncc2)cc1: 2.6
Cc1ccc(/N=C/C=C/c2ccncc2)cc1: 0.0

C16H20N8 (±0.3 kcal/mol):

C[C@@H](c1ccncc1)c1ccnc(N[C@H](N(C)C)n2cnnn2)c1: 1.1
C[C@@H](c1ccncc1)c1ccnc(N[C@@H](N(C)C)n2cnnn2)c1: 0.0

C14H21F3N2O2 (±0.9 kcal/mol):

O=C(N[C@H]1CC[C@@H](OC(F)(F)F)CC1)[C@@H]1CN[C@H]2CC[C@H]21: 6.7
O=C(OC1C[C@@H]2CCCC[C@H]2C1)[C@H]1CN(C(F)(F)F)CN1: 0.0

C14H15NS (±0.3 kcal/mol):

CS[C@@H]1CCC=C[C@@H]1c1ccc(C#N)cc1: 1.0
CS[C@@H]1CCC=C[C@H]1c1ccc(C#N)cc1: 0.0

C14H16O (±0.2 kcal/mol):

C=CC[C@@H](C=O)/C=C\c1ccc(C)cc1: 1.8
C=CC[C@@H](C=O)/C=C/c1ccc(C)cc1: 0.0

C7H12O (±0.18 kcal/mol):

C/C(=C/C=O)C(C)C: 0.3
C/C(=C\C=O)C(C)C: 0.0